Geometry and vibrations (computed, gas phase, Å, at the energy minimum)

**CS(=O)(=O)[C@H](Br)CC(F)(F)F, C4H6BrF3O2S**

Vibrational wavenumbers, cm⁻¹: 25, 48, 82, 119, 143, 192, 198, 225, 259, 279, 348, 374, 437, 503, 515, 541, 570, 640, 672, 759, 799, 865, 935, 975, 985, 1079, 1131, 1177, 1188, 1214, 1255, 1298, 1339, 1355, 1387, 1424, 1457, 1462, 1473, 3065, 3073, 3126, 3146, 3166, 3193
Zero-point energy: 3.006 eV
Entropy at 298.15 K (vibrations below 60 cm^-1 counted as 60): 460.1 J/(mol K)
Rotational constants (GHz): 0.931, 0.527, 0.389

17
C4H6BrF3O2S
H 2.7664 1.0346 -0.1772
C 2.5139 0.7570 0.8426
F -3.1587 -1.3350 -1.3300
C -2.2794 -0.3338 -1.2441
F -1.6863 -0.2148 -2.4396
H 0.2815 0.5475 -1.1216
O 0.7473 -0.6518 2.1475
C -1.2731 -0.6243 -0.1581
Br -0.5768 2.0615 0.6479
H 3.3484 0.2360 1.3076
F -2.9704 0.7868 -1.0325
H -0.8767 -1.6193 -0.3666
C -0.1118 0.3547 -0.1268
O 1.6314 -1.5361 0.0015
S 1.2133 -0.4310 0.8141
H 2.2163 1.6153 1.4344
H -1.7850 -0.6473 0.8009

**CP(C)[C@H]1CS1, C4H9PS**

Vibrational wavenumbers, cm⁻¹: 79, 169, 195, 199, 233, 257, 349, 358, 595, 640, 688, 729, 737, 833, 872, 907, 931, 962, 977, 1072, 1102, 1152, 1294, 1312, 1328, 1464, 1469, 1474, 1482, 1493, 3026, 3029, 3118, 3120, 3128, 3129, 3134, 3141, 3225
Zero-point energy: 3.310 eV
Entropy at 298.15 K (vibrations below 60 cm^-1 counted as 60): 366.5 J/(mol K)
Rotational constants (GHz): 3.674, 1.672, 1.516

15
C4H9PS
H 0.5076 -0.8800 -2.6630
H -1.7632 1.4779 -0.2640
P 0.4719 0.6515 -0.7875
C 0.0721 0.6042 2.0875
H 0.2407 -1.7572 -1.1366
H 1.8631 -1.1767 -1.5748
H 1.9597 0.1481 1.1086
H -1.7116 0.5846 -1.7772
H 0.5805 0.9171 2.9882
H -1.7195 -0.3054 -0.2386
C 0.8903 0.1696 0.9312
C -1.3582 0.5900 -0.7462
S 0.0284 -1.1848 1.8046
C 0.7983 -0.9510 -1.6156
H -0.8601 1.1123 1.8834

**CCc1cc(CC)[nH]n1, C7H12N2**

Vibrational wavenumbers, cm⁻¹: 27, 40, 116, 159, 216, 231, 282, 348, 407, 448, 486, 592, 661, 706, 736, 789, 792, 817, 970, 990, 1011, 1055, 1069, 1086, 1097, 1117, 1171, 1182, 1259, 1296, 1299, 1353, 1388, 1412, 1420, 1446, 1478, 1489, 1498, 1505, 1507, 1508, 1516, 1528, 1621, 3031, 3039, 3046, 3047, 3064, 3096, 3117, 3123, 3125, 3129, 3260, 3683
Zero-point energy: 5.014 eV
Entropy at 298.15 K (vibrations below 60 cm^-1 counted as 60): 402.7 J/(mol K)
Rotational constants (GHz): 3.372, 0.947, 0.786

21
C7H12N2
H -1.8745 -0.5591 2.3162
H 0.3211 -0.9404 0.9856
H 2.3422 -0.3311 -2.4200
H 0.4436 -1.8962 -2.8502
H 1.9312 -2.8068 -2.5702
C 1.2035 -2.1400 -2.1093
H -0.7464 2.6318 -0.8957
C 0.2317 -0.1183 0.2976
C 1.8748 -0.8682 -1.5958
H -0.5817 0.3220 3.1277
N -0.3405 1.7446 -0.6656
H -1.2243 2.4009 1.8869
H -2.2654 0.7530 3.4269
C -1.5620 0.4240 2.6649
H -2.5139 1.5301 1.0852
H 2.6642 -1.1311 -0.8895
C -0.5657 0.9959 0.4392
C 0.9075 0.0557 -0.9342
H 0.7172 -2.6784 -1.2961
C -1.5152 1.4167 1.5127
N 0.5527 1.1948 -1.5164